Relaxed molecules, calculated positions (Å). Atoms in the order of the SMILES, hydrogens last

# Oc1cc(-c2cccs2)no1

atom,x (Å),y (Å),z (Å)
O1,-2.383,2.404,-2.272
C2,-1.485,1.540,-1.804
C3,-1.209,1.143,-0.541
C4,-0.148,0.214,-0.738
C5,0.565,-0.541,0.278
C6,0.358,-0.503,1.633
C7,1.229,-1.369,2.343
C8,2.076,-2.043,1.508
S9,1.825,-1.637,-0.133
N10,0.172,0.075,-2.005
O11,-0.698,0.938,-2.698
H12,-2.298,2.446,-3.230
H13,-1.678,1.460,0.369
H14,-0.389,0.121,2.099
H15,1.228,-1.486,3.416
H16,2.835,-2.759,1.774

# O=C(O)Cc1nccc(-c2ccco2)n1

atom,x (Å),y (Å),z (Å)
O1,4.785,0.584,-0.974
C2,3.737,1.153,-0.834
O3,3.409,2.220,-1.566
C4,2.745,0.728,0.244
C5,1.282,0.860,-0.074
N6,0.885,1.985,-0.684
C7,-0.421,2.102,-0.939
C8,-1.331,1.124,-0.589
C9,-0.817,-0.009,0.042
C10,-1.661,-1.113,0.448
C11,-1.380,-2.304,1.046
C12,-2.626,-2.982,1.182
C13,-3.565,-2.152,0.658
O14,-2.998,-1.007,0.204
N15,0.492,-0.142,0.299
H16,2.488,2.477,-1.348
H17,2.965,-0.297,0.519
H18,2.957,1.358,1.112
H19,-0.733,3.009,-1.439
H20,-2.383,1.224,-0.797
H21,-0.401,-2.635,1.341
H22,-2.802,-3.953,1.608
H23,-4.629,-2.228,0.539

# CC(C)C/C=C\CC(=O)O

atom,x (Å),y (Å),z (Å)
C1,-1.539,-0.044,0.575
C2,-0.680,-1.128,1.214
C3,-1.367,-2.484,1.124
C4,0.706,-1.192,0.557
C5,1.527,0.033,0.816
C6,1.762,1.046,-0.022
C7,1.263,1.150,-1.427
C8,0.414,2.376,-1.643
O9,0.199,3.244,-0.840
O10,-0.094,2.402,-2.894
H11,-1.719,-0.276,-0.477
H12,-1.061,0.934,0.632
H13,-2.509,0.024,1.069
H14,-0.538,-0.878,2.270
H15,-2.356,-2.454,1.582
H16,-0.783,-3.258,1.623
H17,-1.492,-2.778,0.080
H18,0.576,-1.368,-0.513
H19,1.239,-2.061,0.951
H20,1.945,0.110,1.814
H21,2.349,1.884,0.330
H22,2.091,1.217,-2.137
H23,0.674,0.286,-1.728
H24,-0.610,3.216,-2.957

# CC(=C=O)c1ccc(Cl)cc1

atom,x (Å),y (Å),z (Å)
C1,-0.899,-0.759,2.384
C2,-0.374,-1.194,1.039
C3,-0.250,-2.489,0.807
O4,-0.143,-3.630,0.609
C5,0.002,-0.228,-0.001
C6,0.488,-0.634,-1.251
C7,0.842,0.290,-2.219
C8,0.712,1.648,-1.947
Cl9,1.153,2.807,-3.155
C10,0.233,2.079,-0.721
C11,-0.119,1.142,0.245
H12,-1.811,-0.172,2.269
H13,-1.130,-1.619,3.010
H14,-0.162,-0.150,2.906
H15,0.595,-1.689,-1.474
H16,1.217,-0.033,-3.178
H17,0.137,3.136,-0.521
H18,-0.490,1.491,1.198

# CCOC(=O)OCN(C)C

atom,x (Å),y (Å),z (Å)
C1,-2.923,-1.487,-0.072
C2,-2.084,-1.868,-1.269
O3,-0.682,-1.694,-0.996
C4,-0.239,-0.442,-1.110
O5,-0.902,0.508,-1.448
O6,1.053,-0.435,-0.795
C7,1.702,0.881,-0.764
N8,1.820,1.417,0.536
C9,2.626,0.603,1.430
C10,0.552,1.789,1.140
H11,-2.622,-2.061,0.802
H12,-2.818,-0.425,0.143
H13,-3.972,-1.695,-0.277
H14,-2.349,-1.278,-2.143
H15,-2.179,-2.925,-1.501
H16,2.687,0.685,-1.174
H17,1.129,1.546,-1.401
H18,3.578,0.371,0.952
H19,2.825,1.164,2.340
H20,2.133,-0.339,1.699
H21,0.746,2.363,2.045
H22,-0.020,2.401,0.447
H23,-0.056,0.917,1.413

# OB(O)CO[SiH2]c1ccc(F)cc1

atom,x (Å),y (Å),z (Å)
O1,-4.242,0.308,-1.166
B2,-3.116,-0.348,-1.550
O3,-2.951,-0.761,-2.830
C4,-1.987,-0.625,-0.480
O5,-0.912,-1.325,-1.132
Si6,0.423,-1.764,-0.282
C7,1.279,-0.295,0.461
C8,1.897,0.667,-0.350
C9,2.531,1.775,0.193
C10,2.543,1.914,1.570
F11,3.157,2.980,2.104
C12,1.948,0.995,2.415
C13,1.317,-0.107,1.847
H14,-4.857,0.423,-1.894
H15,-2.100,-1.205,-2.909
H16,-1.621,0.311,-0.048
H17,-2.377,-1.223,0.350
H18,0.051,-2.665,0.832
H19,1.281,-2.446,-1.264
H20,1.887,0.551,-1.427
H21,3.013,2.520,-0.424
H22,1.984,1.148,3.483
H23,0.849,-0.832,2.500